Relaxed molecules, computed positions (Å). Atoms in no particular order

atom x y z
H1 -0.195 -0.361 -2.304
C2 0.618 1.691 0.231
H3 -2.543 2.595 0.407
H4 1.680 1.669 0.399
H5 1.377 -0.380 -1.493
C6 0.738 -1.858 0.648
O7 0.060 -2.544 1.580
H8 -0.155 3.443 1.423
C9 -0.078 0.821 -0.543
H10 0.662 -2.668 2.326
O11 1.865 -1.469 0.791
C12 -0.094 -1.645 -0.597
C13 0.301 -0.376 -1.335
H14 -1.150 -1.667 -0.352
O15 -1.409 1.130 -0.514
C16 -0.340 2.609 0.771
C17 -1.543 2.221 0.288
Br18 0.207 -3.210 -1.725

Bonds of each atom but hydrogen, with their lengths:
C2: H4 1.075, C9 1.357, C16 1.433
C6: O7 1.341, O11 1.201, C12 1.512
O7: C6 1.341, H10 0.967
C9: C2 1.357, C13 1.484, O15 1.367
O11: C6 1.201
C12: C6 1.512, C13 1.520, H14 1.084, Br18 1.952
C13: H1 1.089, H5 1.088, C9 1.484, C12 1.520
O15: C9 1.367, C17 1.361
C16: C2 1.433, H8 1.075, C17 1.353
C17: H3 1.074, O15 1.361, C16 1.353
Br18: C12 1.952

Double bond: C6=O11
Aromatic bonds: C2:C9, C2:C16, C9:O15, O15:C17, C16:C17

SMILES: O=C(O)[C@H](Br)Cc1ccco1

Atoms in the order of the SMILES: O11, C6, O7, C12, Br18, C13, C9, C2, C16, C17, O15

atom x y z
H1 1.405 -1.079 -2.856
H2 0.900 1.212 -2.566
C3 -0.932 1.985 -1.767
C4 -0.060 0.970 -2.133
C5 0.898 0.587 2.167
C6 -0.209 0.378 3.050
N7 -3.781 3.553 -0.462
H8 -3.460 0.092 -0.520
H9 -1.894 -1.708 -1.162
H10 -0.932 1.104 3.376
C11 -2.156 1.666 -1.181
C12 0.566 -1.460 -2.279
C13 -3.056 2.711 -0.786
S14 1.221 -2.267 -0.793
C15 -1.630 -0.674 -1.341
O16 2.578 -0.010 -0.918
H17 2.881 -2.125 1.474
H18 -0.667 3.020 -1.925
C19 1.526 -0.613 2.058
C20 2.669 -1.086 1.227
H21 -0.774 -1.541 4.043
C22 2.274 -0.952 -0.230
C23 -2.509 0.329 -0.972
C24 -0.398 -0.366 -1.923
H25 1.186 1.497 1.671
H26 0.079 -2.257 -2.840
O27 0.882 -1.553 2.802
H28 3.560 -0.483 1.387
C29 -0.168 -0.928 3.401

Bonds of each atom but hydrogen, with their lengths:
C3: C4 1.387, C11 1.394, H18 1.080
C4: H2 1.081, C3 1.387, C24 1.394
C5: C6 1.431, C19 1.359, H25 1.076
C6: C5 1.431, H10 1.075, C29 1.353
N7: C13 1.157
C11: C3 1.394, C13 1.435, C23 1.399
C12: H1 1.087, S14 1.813, C24 1.501, H26 1.090
C13: N7 1.157, C11 1.435
S14: C12 1.813, C22 1.776
C15: H9 1.082, C23 1.384, C24 1.397
O16: C22 1.205
C19: C5 1.359, C20 1.490, O27 1.361
C20: H17 1.089, C19 1.490, C22 1.516, H28 1.088
C22: S14 1.776, O16 1.205, C20 1.516
C23: H8 1.079, C11 1.399, C15 1.384
C24: C4 1.394, C12 1.501, C15 1.397
O27: C19 1.361, C29 1.361
C29: C6 1.353, H21 1.075, O27 1.361

Double bond: O16=C22
Triple bond: N7#C13
Aromatic bonds: C3:C4, C3:C11, C4:C24, C5:C6, C5:C19, C6:C29, C11:C23, C15:C23, C15:C24, C19:O27, O27:C29

SMILES: N#Cc1ccc(CSC(=O)Cc2ccco2)cc1

Atoms in the order of the SMILES: N7, C13, C11, C23, C15, C24, C12, S14, C22, O16, C20, C19, C5, C6, C29, O27, C4, C3

atom x y z
Cl1 2.585 2.141 2.166
O2 3.971 1.285 -0.383
C3 -2.879 -0.328 -0.322
C4 1.309 -1.111 -0.017
H5 -2.417 0.942 -1.976
C6 1.909 1.216 0.798
C7 2.662 1.559 -0.469
C8 -2.021 0.279 -1.224
H9 -3.129 -1.640 1.347
H10 2.999 -0.571 1.228
H11 0.024 0.489 -1.818
H12 0.888 1.561 0.663
O13 -4.696 0.689 -1.307
H14 1.805 -0.915 -0.969
H15 1.439 -0.447 2.038
O16 -5.048 -0.581 0.412
C17 -0.661 0.013 -1.130
C18 -0.167 -0.849 -0.149
C19 1.959 -0.276 1.095
C20 -1.063 -1.442 0.743
H21 1.471 -2.164 0.215
O22 2.135 1.980 -1.465
H23 4.360 1.525 -1.234
C24 -2.424 -1.188 0.666
H25 -0.692 -2.115 1.505
N26 -4.318 -0.053 -0.413

Bonds of each atom but hydrogen, with their lengths:
Cl1: C6 1.784
O2: C7 1.340, H23 0.966
C3: C8 1.385, C24 1.387, N26 1.468
C4: H14 1.091, C18 1.505, C19 1.535, H21 1.090
C6: Cl1 1.784, C7 1.513, H12 1.086, C19 1.522
C7: O2 1.340, C6 1.513, O22 1.203
C8: C3 1.385, H5 1.078, C17 1.389
O13: N26 1.222
O16: N26 1.222
C17: C8 1.389, H11 1.081, C18 1.396
C18: C4 1.505, C17 1.396, C20 1.396
C19: C4 1.535, C6 1.522, H10 1.089, H15 1.090
C20: C18 1.396, C24 1.387, H25 1.082
O22: C7 1.203
C24: C3 1.387, H9 1.079, C20 1.387
N26: C3 1.468, O13 1.222, O16 1.222

Double bonds: C7=O22, O13=N26
Aromatic bonds: C3:C8, C3:C24, C8:C17, C17:C18, C18:C20, C20:C24

SMILES: O=C(O)[C@H](Cl)CCc1ccc([N+](=O)[O-])cc1

Atoms in the order of the SMILES: O22, C7, O2, C6, Cl1, C19, C4, C18, C20, C24, C3, N26, O13, O16, C8, C17

atom x y z
C1 -0.655 1.777 1.197
H2 -1.496 -0.357 -1.758
H3 1.119 -2.298 1.013
H4 1.596 0.108 0.558
H5 0.004 2.576 0.861
H6 -0.236 -2.243 -0.120
H7 1.468 -1.336 -1.821
C8 -1.064 0.912 0.041
C9 1.030 -0.503 -0.148
O10 -0.547 -0.328 -1.942
H11 -0.298 -1.304 1.375
O12 -2.218 0.608 -0.176
H13 -1.537 2.190 1.675
C14 0.023 0.394 -0.881
C15 0.359 -1.656 0.578
O16 1.975 -0.971 -1.089
H17 -0.098 1.180 1.919
H18 0.573 1.252 -1.283

Bonds of each atom but hydrogen, with their lengths:
C1: H5 1.089, C8 1.501, H13 1.085, H17 1.090
C8: C1 1.501, O12 1.213, C14 1.517
C9: H4 1.092, C14 1.535, C15 1.519, O16 1.413
O10: H2 0.967, C14 1.404
O12: C8 1.213
C14: C8 1.517, C9 1.535, O10 1.404, H18 1.096
C15: H3 1.086, H6 1.089, C9 1.519, H11 1.091
O16: H7 0.962, C9 1.413

Double bond: C8=O12

SMILES: CC(=O)[C@H](O)[C@@H](C)O

Atoms in the order of the SMILES: C1, C8, O12, C14, O10, C9, C15, O16